Calculated electron affinities of radicals (isolated molecules, 298.15 K, machine-learned potential, ±0.5 kcal/mol)

radical,anion,electron affinity (kcal/mol)
C1C[N]OC2OCCCC2C1,C1C[N-]OC2OCCCC2C1,21.0